Enthalpies of homolysis, computed (isolated molecules, 298.15 K, from a machine-learned potential, ±0.5 kcal/mol)

**CC(=O)OC(N)C(=O)NCC#N**

bond,radicals formed,enthalpy of homolysis (kcal/mol)
N-H,CC(=O)OC(N)C(=O)[N]CC#N + [H] (hydrogen atom),111.2
C-C,[CH2]NC(=O)C(N)OC(C)=O + [C]#N,109.6
N-H,CC(=O)OC([NH])C(=O)NCC#N + [H] (hydrogen atom),104.6
C-N,CC(=O)OC(N)[C]=O + N#CC[NH],101.1
C-O,C[C]=O (acetyl radical) + N#CCNC(=O)C(N)[O],100.0
C-H,[CH2]C(=O)OC(N)C(=O)NCC#N + [H] (hydrogen atom),98.9
C-C,[CH3] (methyl radical) + N#CCNC(=O)C(N)O[C]=O,94.9
C-H,CC(=O)O[C](N)C(=O)NCC#N + [H] (hydrogen atom),89.7
C-N,CC(=O)OC(N)C([NH])=O + [CH2]C#N,88.9
C-C,CC(=O)O[CH]N + N#CCN[C]=O,87.2
C-N,CC(=O)O[CH]C(=O)NCC#N + [NH2] (amino radical),86.1
C-H,CC(=O)OC(N)C(=O)N[CH]C#N + [H] (hydrogen atom),85.0
C-O,CC([O])=O + N#CCNC(=O)[CH]N,79.8

**CN(C)c1[nH]ccc1N**

bond,radicals formed,enthalpy of homolysis (kcal/mol)
C-H,CN(C)c1[nH]c[c]c1N + [H] (hydrogen atom),119.2
C-H,CN(C)c1[nH][c]cc1N + [H] (hydrogen atom),117.2
C-N,CN(C)c1[c]cc[nH]1 + [NH2] (amino radical),105.4
C-N,C[N]C + Nc1[c][nH]cc1,94.2
C-H,[CH2]N(C)c1[nH]ccc1N + [H] (hydrogen atom),91.0
N-H,CN(C)c1[nH]ccc1[NH] + [H] (hydrogen atom),81.4
N-H,CN(C)C1=C(N)C=C[N]1 + [H] (hydrogen atom),74.8
C-N,[CH3] (methyl radical) + C[N]c1[nH]ccc1N,53.7

**FC(F)C1=CC(S)C1**

bond,radicals formed,enthalpy of homolysis (kcal/mol)
C-H,FC(F)C1=[C]C(S)C1 + [H] (hydrogen atom),113.2
C-C,F[CH]F + SC1C=[C]C1,106.4
C-F,[F] (fluorine atom) + F[CH]C1=CC(S)C1,104.4
C-H,FC(F)C1=CC(S)[CH]1 + [H] (hydrogen atom),93.0
C-H,F[C](F)C1=CC(S)C1 + [H] (hydrogen atom),90.8
S-H,FC(F)C1=CC([S])C1 + [H] (hydrogen atom),87.7
C-H,FC(F)C1=C[C](S)C1 + [H] (hydrogen atom),86.7
C-S,FC(F)C1=C[CH]C1 + [SH] (sulfanyl radical),66.3

**N#Cc1cc2ccc(C(N)=O)cc2o1**

bond,radicals formed,enthalpy of homolysis (kcal/mol)
C-C,[C]#N + NC(=O)c1ccc2c[c]oc2c1,136.9
C-H,N#Cc1[c]c2ccc(C(N)=O)cc2o1 + [H] (hydrogen atom),121.3
C-H,N#Cc1cc2[c]cc(C(N)=O)cc2o1 + [H] (hydrogen atom),114.1
C-H,N#Cc1cc2ccc(C(N)=O)[c]c2o1 + [H] (hydrogen atom),113.8
C-H,N#Cc1cc2c[c]c(C(N)=O)cc2o1 + [H] (hydrogen atom),111.6
N-H,N#Cc1cc2ccc(C([NH])=O)cc2o1 + [H] (hydrogen atom),110.4
C-C,N#Cc1cc2cc[c]cc2o1 + N[C]=O,100.5
C-N,N#Cc1cc2ccc([C]=O)cc2o1 + [NH2] (amino radical),98.3

**CCc1cc(N(C)C)no1**

bond,radicals formed,enthalpy of homolysis (kcal/mol)
C-H,CCc1[c]c(N(C)C)no1 + [H] (hydrogen atom),120.2
C-C,[CH2]C (ethyl radical) + CN(C)c1c[c]on1,110.3
C-H,[CH2]Cc1cc(N(C)C)no1 + [H] (hydrogen atom),102.3
C-N,CCc1c[c]no1 + C[N]C,101.9
C-H,[CH2]N(C)c1cc(CC)on1 + [H] (hydrogen atom),91.8
C-H,C[CH]c1cc(N(C)C)no1 + [H] (hydrogen atom),87.0
C-C,[CH3] (methyl radical) + [CH2]c1cc(N(C)C)no1,77.8
C-N,CCc1cc([N]C)no1 + [CH3] (methyl radical),74.6

**O=CS**

bond,radicals formed,enthalpy of homolysis (kcal/mol)
S-H,O=C[S] + [H] (hydrogen atom),89.7
C-H,O=[C]S + [H] (hydrogen atom),86.5
C-S,[CH]=O (formyl radical) + [SH] (sulfanyl radical),73.9